Geometry, calculated (isolated molecules, Å, at the energy minimum)

37
C13H21NO2
C -0.555 0.816 0.898
C -1.070 -1.632 1.395
H -0.900 -1.117 3.491
H 1.522 1.484 1.449
H -0.465 1.987 -2.004
H 2.393 -1.443 -0.179
H -1.392 0.550 -2.395
O 1.672 3.684 0.679
H 1.471 4.528 0.268
C -0.725 0.990 -1.650
H -1.918 2.079 -0.194
H 1.551 0.136 -3.486
C -1.469 1.092 -0.300
H 0.859 -0.705 1.465
C 0.532 0.135 -1.541
H 1.779 -2.604 -2.862
C 0.604 1.777 0.940
H 1.351 0.743 -1.141
H -2.286 0.369 -0.260
H 0.182 -0.960 -3.353
O -2.266 0.100 2.540
C -1.282 1.059 2.235
H -1.886 -1.744 0.678
H 3.000 -1.432 -2.422
C 1.948 -1.687 -2.301
N 0.494 2.950 0.458
H 1.488 -2.912 -0.518
H -0.539 1.085 3.046
C -0.038 -0.647 0.836
H -0.605 -2.614 1.510
H -1.778 2.028 2.199
C -1.667 -1.173 2.706
H -0.514 -1.620 -1.016
H -2.454 -1.844 3.042
C 0.327 -1.047 -0.602
C 1.036 -0.546 -2.811
C 1.601 -1.866 -0.802

Structure: O/N=C/[C@@]12CC[C@@H]3CCC[C@H]3[C@@H]1CCOC2

34
C10H19N3O2
C 1.707 -0.595 0.670
H 1.925 0.455 0.899
H -1.031 -2.102 1.581
H 3.327 1.030 -2.363
H -1.893 1.473 1.306
C -2.033 -0.675 -0.417
H -1.793 -0.713 2.360
C -0.654 0.332 -2.271
C -0.963 1.182 0.817
C 0.346 -0.871 2.641
C 0.487 -0.687 -0.243
C -1.712 -0.701 -1.916
O -0.525 3.325 1.067
H 0.350 -1.758 -0.428
H 0.218 3.899 0.869
H -0.526 0.420 -3.349
H 2.573 -1.001 0.152
H -0.961 1.316 -1.909
C 0.689 -0.041 -1.641
H 0.255 -1.444 3.564
H 2.309 -1.370 2.449
H -2.623 -0.533 -2.490
H 1.346 1.733 -0.940
C -0.910 -1.041 1.805
C -0.821 -0.276 0.468
H -2.855 0.020 -0.230
N 1.475 -1.385 1.878
N -0.079 2.071 0.607
H 0.470 0.187 2.915
H -2.385 -1.658 -0.101
N 1.546 1.141 -1.740
H -1.347 -1.691 -2.200
H 1.169 -0.793 -2.271
O 2.922 0.750 -1.540

Structure: O/N=C/[C@@]12CCC[C@@H](NO)[C@H]1CNCC2